Calculated bond dissociation enthalpy by substituent (gas phase, 298.15 K, machine-learned potential, ±0.5 kcal/mol)

substituent,molecule,product,bond dissociation enthalpy (kcal/mol)
2-furyl,CN(Cc1ccco1)C(=O)CC1CO1,CN([CH]c1ccco1)C(=O)CC1CO1 + [H],83.6
2-thienyl,CN(Cc1cccs1)C(=O)CC1CO1,CN([CH]c1cccs1)C(=O)CC1CO1 + [H],83.7
cyano,CN(CC#N)C(=O)CC1CO1,CN([CH]C#N)C(=O)CC1CO1 + [H],84.4
chloromethyl,CN(CCCl)C(=O)CC1CO1,CN([CH]CCl)C(=O)CC1CO1 + [H],91.4
H,CN(C)C(=O)CC1CO1,[CH2]N(C)C(=O)CC1CO1 + [H],92.4
isopropyl,CC(C)CN(C)C(=O)CC1CO1,CC(C)[CH]N(C)C(=O)CC1CO1 + [H],94.5